Calculated geometry and vibrations (isolated molecules, Å, at the energy minimum)

**COC(=O)c1ccn([C@@H](CCNB(O)O)CCc2nnsn2)c1, C12H18BN5O4S**

Vibrational wavenumbers, cm⁻¹: 12, 16, 20, 25, 27, 41, 48, 66, 82, 82, 112, 132, 147, 161, 191, 219, 232, 241, 244, 259, 289, 306, 331, 379, 399, 434, 442, 474, 494, 504, 514, 526, 548, 584, 600, 620, 643, 655, 664, 669, 692, 723, 772, 788, 803, 824, 829, 857, 869, 875, 876, 940, 956, 958, 970, 1000, 1012, 1026, 1030, 1038, 1082, 1092, 1109, 1117, 1151, 1164, 1179, 1186, 1204, 1217, 1222, 1237, 1243, 1264, 1289, 1299, 1324, 1351, 1356, 1389, 1396, 1401, 1405, 1416, 1429, 1440, 1467, 1474, 1480, 1482, 1489, 1495, 1501, 1509, 1510, 1538, 1563, 1581, 1779, 3028, 3044, 3052, 3054, 3062, 3082, 3087, 3096, 3103, 3108, 3142, 3173, 3248, 3270, 3274, 3654, 3911, 3917
Zero-point energy: 845.8 kJ/mol
Entropy at 298.15 K (vibrations below 60 cm^-1 counted as 60): 683.7 J/(mol K)
Rotational constants (GHz): 0.254, 0.149, 0.108

41
COC(=O)c1ccn([C@@H](CCNB(O)O)CCc2nnsn2)c1
H 5.59 2.24 -1.94
H -1.40 2.48 2.62
O -1.40 -4.60 0.76
H 1.16 -1.44 1.65
H 0.26 0.72 2.49
H -1.37 0.38 -1.70
C 1.45 0.84 -0.18
B -1.67 -3.89 -0.39
H 0.94 -3.48 0.30
N 0.18 0.35 -0.24
N -3.45 2.81 0.73
S -4.97 0.95 0.74
H -0.92 -2.37 -1.61
C -2.81 1.72 1.26
H 1.15 -2.07 -0.73
N -4.66 2.54 0.40
H 0.46 1.76 -3.18
N -0.75 -2.89 -0.77
O 3.18 2.67 -2.81
C 5.13 2.72 -1.08
H -1.49 -0.63 0.40
O 3.89 2.08 -0.75
C -0.52 -0.37 0.81
O -2.78 -4.08 -1.18
H -2.04 -5.28 0.97
C 0.57 1.37 -2.19
C 1.73 1.47 -1.37
C -1.39 1.84 1.73
H -1.30 -0.04 2.77
N -3.51 0.60 1.34
C 0.21 -1.66 1.17
C 2.98 2.13 -1.75
H 4.97 3.77 -1.30
H 2.07 0.70 0.69
C -0.36 0.67 -1.46
H -3.37 -4.78 -0.89
C -0.72 0.52 2.04
H -0.40 -2.21 1.89
H 5.76 2.60 -0.20
H -0.84 2.40 0.97
C 0.46 -2.56 -0.04

**C=C[C@@H](C[C@H](C=C)[S@@](C)=O)c1ccc(Cl)cc1, C14H17ClOS**

Vibrational wavenumbers, cm⁻¹: 28, 36, 46, 51, 77, 84, 107, 126, 162, 185, 198, 211, 219, 263, 276, 303, 326, 341, 359, 393, 418, 423, 438, 474, 546, 554, 594, 638, 646, 695, 711, 739, 764, 806, 846, 856, 931, 938, 946, 951, 957, 969, 980, 993, 993, 999, 1022, 1030, 1036, 1092, 1096, 1118, 1121, 1138, 1152, 1191, 1198, 1227, 1247, 1287, 1293, 1318, 1323, 1331, 1334, 1345, 1371, 1392, 1444, 1456, 1458, 1462, 1470, 1488, 1528, 1619, 1642, 1685, 1688, 3019, 3046, 3057, 3066, 3082, 3141, 3145, 3150, 3152, 3157, 3167, 3175, 3182, 3208, 3209, 3239, 3240
Zero-point energy: 721.5 kJ/mol
Entropy at 298.15 K (vibrations below 60 cm^-1 counted as 60): 578.0 J/(mol K)
Rotational constants (GHz): 0.481, 0.238, 0.203

34
C=C[C@@H](C[C@H](C=C)[S@@](C)=O)c1ccc(Cl)cc1
H 0.23 0.87 4.48
O 1.28 1.73 1.96
H -0.17 -0.84 -2.70
C 2.00 -0.81 -0.11
H 2.41 -0.14 0.64
H -0.07 2.78 -3.98
C -0.26 0.42 3.62
C -0.25 2.35 -3.01
H 0.50 -3.22 -2.72
H -0.48 -0.39 1.03
H -1.26 2.44 -2.62
C 0.91 -2.54 -1.99
Cl 2.31 -4.67 -1.09
H 3.11 -2.53 0.59
H 1.32 1.64 -0.31
H -2.47 -1.62 1.63
H -1.30 0.20 3.85
C -2.42 0.46 1.34
H -3.00 1.38 1.32
C -3.02 -0.70 1.62
H 0.27 -0.48 3.32
C 2.39 -2.15 -0.12
C 1.07 -0.33 -1.03
C 0.54 -1.20 -1.97
C 0.63 1.12 -0.97
S -0.17 1.62 2.29
C 1.84 -3.00 -1.06
H -1.06 2.30 -0.30
C -0.78 1.24 -0.37
H 1.71 1.70 -2.78
C -0.96 0.58 1.00
H -1.49 0.77 -1.05
H -4.08 -0.74 1.83
C 0.72 1.75 -2.33

**C=C[C@@H](C[C@H](C=C)[S@](C)=O)c1ccc(Cl)cc1, C14H17ClOS**

Vibrational wavenumbers, cm⁻¹: 24, 28, 38, 49, 65, 74, 96, 110, 141, 182, 202, 219, 235, 245, 273, 300, 329, 348, 350, 393, 400, 415, 459, 499, 527, 545, 610, 635, 644, 702, 710, 726, 747, 802, 842, 846, 929, 941, 941, 944, 954, 962, 967, 978, 982, 1012, 1029, 1034, 1044, 1098, 1103, 1120, 1121, 1137, 1161, 1182, 1198, 1223, 1249, 1280, 1287, 1316, 1318, 1326, 1332, 1338, 1371, 1376, 1439, 1453, 1461, 1463, 1468, 1484, 1530, 1620, 1644, 1685, 1690, 3036, 3044, 3052, 3055, 3090, 3138, 3140, 3148, 3149, 3163, 3165, 3175, 3180, 3209, 3210, 3235, 3238
Zero-point energy: 720.3 kJ/mol
Entropy at 298.15 K (vibrations below 60 cm^-1 counted as 60): 583.7 J/(mol K)
Rotational constants (GHz): 0.497, 0.226, 0.192

34
C=C[C@@H](C[C@H](C=C)[S@](C)=O)c1ccc(Cl)cc1
C 0.02 -1.38 0.53
C 2.00 1.92 -1.90
Cl 3.81 3.74 -1.05
C 2.33 2.84 -0.92
H 0.95 -0.82 0.41
C -3.52 1.28 -1.47
H -1.90 0.74 -2.67
H -1.95 -1.47 -0.33
H 0.56 0.48 -2.55
H -1.78 0.85 0.39
H -4.18 1.47 -2.30
H 2.31 -2.78 -0.01
H 2.65 1.78 -2.75
C 0.71 -1.55 3.16
C -1.02 -0.94 -0.52
C -2.27 0.87 -1.66
H 0.80 -2.62 3.00
H -3.92 1.42 -0.47
H 1.56 -4.47 0.12
C -1.30 0.57 -0.55
O -1.82 -1.76 2.42
S -0.64 -0.90 2.17
C 0.26 -2.85 0.46
H 1.63 -1.04 2.89
C 1.51 3.04 0.18
C 1.44 -3.39 0.18
H -0.65 -1.27 -1.49
H -0.61 -3.48 0.65
C 0.33 2.30 0.29
H 0.46 -1.34 4.20
H 1.78 3.75 0.94
C -0.03 1.37 -0.69
H -0.31 2.45 1.14
C 0.82 1.20 -1.78

**C=C[C@H](C[C@H](C=C)[S@@](C)=O)c1ccc(Cl)cc1, C14H17ClOS**

Vibrational wavenumbers, cm⁻¹: 26, 31, 40, 54, 79, 91, 105, 105, 169, 178, 203, 209, 222, 265, 279, 310, 320, 343, 356, 398, 416, 421, 446, 475, 544, 563, 602, 633, 643, 701, 712, 739, 798, 823, 842, 846, 888, 941, 947, 951, 957, 961, 977, 983, 987, 1010, 1024, 1027, 1035, 1087, 1106, 1119, 1121, 1123, 1170, 1197, 1199, 1225, 1237, 1286, 1300, 1317, 1323, 1330, 1332, 1346, 1367, 1385, 1440, 1457, 1457, 1462, 1472, 1500, 1529, 1621, 1644, 1684, 1687, 3022, 3031, 3044, 3053, 3098, 3138, 3144, 3146, 3151, 3158, 3162, 3177, 3181, 3209, 3211, 3235, 3242
Zero-point energy: 721.3 kJ/mol
Entropy at 298.15 K (vibrations below 60 cm^-1 counted as 60): 578.4 J/(mol K)
Rotational constants (GHz): 0.482, 0.228, 0.197

34
C=C[C@H](C[C@H](C=C)[S@@](C)=O)c1ccc(Cl)cc1
H 1.33 -1.71 3.56
H -0.45 3.18 -0.03
Cl 2.36 -4.10 2.43
H 2.74 2.83 -1.13
S 0.95 1.86 -2.39
C 2.67 2.08 -1.92
H -0.87 -0.12 -1.80
C -0.58 -1.08 0.82
H -3.16 -0.36 -2.04
C 1.23 -2.94 1.82
H -3.34 -1.15 0.91
O 0.92 0.69 -3.30
H 3.19 2.41 -2.81
H 3.06 1.12 -1.59
C -0.99 0.61 -1.00
H -1.68 0.71 1.03
H 0.96 3.39 1.95
C 0.89 -1.84 2.59
H -4.51 -1.27 -1.19
C 0.68 -3.14 0.56
C -1.55 -0.06 0.26
C -0.02 -0.92 2.08
C -2.90 -0.70 0.03
C 0.36 1.27 -0.75
H -0.67 -2.35 -0.91
H 1.79 1.79 1.54
C -0.23 -2.20 0.07
H -0.28 -0.05 2.67
H -1.70 1.36 -1.36
H 0.95 -4.00 -0.03
H 1.09 0.53 -0.42
C 1.05 2.54 1.28
C 0.29 2.42 0.20
C -3.55 -0.77 -1.13